Computed electron affinities of radicals (isolated molecules, 298.15 K, machine-learned potential, ±0.6 kcal/mol):

radical: anion; electron affinity (kcal/mol)
- [NH]c1ccc(C2C=CC3=CC=CC32)cc1: [NH-]c1ccc(C2C=CC3=CC=CC32)cc1; 40.5
- [CH2]C(=O)Oc1cncc(C=O)c1: [CH2-]C(=O)Oc1cncc(C=O)c1; 60.8
- Brc1ccc2c(c1)[N]C(C1CC1)=N2: Brc1ccc2nc(C3CC3)[n-]c2c1; 75.5